# Calculated geometry (isolated molecules, Å, at the energy minimum)

## OC[C@]1(O)CC[C@H](/N=N/[C@H]2CCCCN2)CCN1, C12H24N4O2

42
OC[C@]1(O)CC[C@H](/N=N/[C@H]2CCCCN2)CCN1 C12H24N4O2
O 3.422 -3.596 2.775
C 2.126 -3.333 2.274
C 1.759 -1.864 2.436
O 1.793 -1.683 3.870
C 0.345 -1.619 1.913
C -0.229 -0.239 2.224
C 0.148 0.878 1.254
N -0.702 0.747 0.061
N -1.239 1.812 -0.270
C -2.027 1.697 -1.506
C -1.158 2.261 -2.633
C -1.900 2.174 -3.963
C -2.372 0.747 -4.215
C -3.200 0.254 -3.033
N -2.515 0.359 -1.749
C 1.594 0.856 0.754
C 2.628 0.366 1.760
N 2.747 -1.086 1.746
H 3.404 -3.335 3.700
H 2.134 -3.590 1.218
H 1.376 -3.938 2.790
H 1.828 -0.744 4.058
H -0.291 -2.370 2.383
H 0.328 -1.802 0.838
H -1.318 -0.300 2.237
H 0.056 0.060 3.235
H -0.069 1.843 1.720
H -2.891 2.352 -1.366
H -0.243 1.662 -2.675
H -0.871 3.288 -2.404
H -2.769 2.838 -3.935
H -1.259 2.523 -4.773
H -2.960 0.692 -5.133
H -1.506 0.091 -4.344
H -4.118 0.846 -2.968
H -3.500 -0.784 -3.171
H -1.738 -0.289 -1.694
H 1.845 1.865 0.421
H 1.660 0.204 -0.119
H 2.415 0.785 2.757
H 3.603 0.757 1.474
H 3.661 -1.388 2.055

Rotational constants (GHz): 0.956, 0.162, 0.156

## OC[C@]1(O)CC[C@H](/N=N/[C@@H]2CCCCN2)CCN1, C12H24N4O2

42
OC[C@]1(O)CC[C@H](/N=N/[C@@H]2CCCCN2)CCN1 C12H24N4O2
O 1.392 5.808 1.405
C 0.972 5.002 0.321
C 1.712 3.668 0.333
O 3.100 3.904 0.257
C 1.373 2.821 -0.898
C 0.198 1.862 -0.738
C 0.594 0.546 -0.074
N -0.538 -0.383 -0.219
N -0.203 -1.479 -0.684
C -1.321 -2.425 -0.759
C -1.271 -3.316 0.479
C -2.308 -4.429 0.363
C -2.125 -5.196 -0.943
C -2.142 -4.233 -2.126
N -1.173 -3.145 -2.011
C 0.890 0.630 1.419
C 1.901 1.698 1.817
N 1.407 3.062 1.627
H 1.388 5.230 2.177
H -0.111 4.830 0.346
H 1.219 5.539 -0.592
H 3.287 4.615 0.881
H 2.269 2.259 -1.165
H 1.187 3.502 -1.731
H -0.628 2.323 -0.189
H -0.194 1.619 -1.727
H 1.460 0.127 -0.597
H -2.267 -1.878 -0.782
H -0.267 -3.742 0.557
H -1.444 -2.706 1.368
H -3.310 -3.990 0.383
H -2.239 -5.100 1.220
H -2.907 -5.947 -1.061
H -1.167 -5.725 -0.925
H -1.951 -4.758 -3.061
H -3.134 -3.780 -2.209
H -0.230 -3.515 -2.054
H 1.242 -0.349 1.752
H -0.050 0.821 1.948
H 2.154 1.562 2.869
H 2.830 1.599 1.255
H 0.403 3.071 1.768

Rotational constants (GHz): 1.404, 0.134, 0.130

## OC[C@]12CCC[C@H](/N=N/c3ccncc3)[C@@H]1CCOC2, C15H21N3O2

41
OC[C@]12CCC[C@H](/N=N/c3ccncc3)[C@@H]1CCOC2 C15H21N3O2
O -0.510 2.195 -0.038
C -0.275 1.265 -1.078
C 1.166 0.736 -1.203
C 1.198 -0.265 -2.364
C 0.459 -1.563 -2.034
C 0.991 -2.214 -0.759
C 1.037 -1.250 0.422
N -0.249 -0.899 1.043
N -1.198 -1.635 0.721
C -2.436 -1.216 1.301
C -3.404 -2.183 1.528
C -4.621 -1.778 2.060
N -4.924 -0.506 2.333
C -3.984 0.411 2.078
C -2.725 0.118 1.570
C 1.766 0.041 0.038
C 1.994 1.009 1.195
C 2.786 2.210 0.701
O 2.171 2.826 -0.428
C 2.084 1.917 -1.519
H 0.224 2.821 -0.053
H -0.524 1.715 -2.048
H -0.977 0.452 -0.917
H 2.243 -0.496 -2.592
H 0.773 0.192 -3.262
H -0.609 -1.373 -1.929
H 0.565 -2.261 -2.866
H 2.016 -2.553 -0.931
H 0.396 -3.090 -0.505
H 1.602 -1.704 1.245
H -3.205 -3.221 1.301
H -5.394 -2.506 2.268
H -4.255 1.437 2.291
H -2.001 0.895 1.368
H 2.761 -0.293 -0.290
H 1.044 1.326 1.618
H 2.565 0.512 1.984
H 2.859 2.983 1.462
H 3.800 1.902 0.420
H 3.089 1.553 -1.770
H 1.701 2.490 -2.364

Rotational constants (GHz): 0.648, 0.223, 0.196

## OC[C@]12CCCC[C@H](C#Cc3cccc(/C=N\O)c3)[C@@]1(F)CCC2, C20H24FNO2

48
OC[C@]12CCCC[C@H](C#Cc3cccc(/C=N\O)c3)[C@@]1(F)CCC2 C20H24FNO2
O -1.979 1.361 2.527
C -1.557 1.002 1.215
C -2.598 0.140 0.506
C -2.914 -1.132 1.312
C -1.746 -1.921 1.900
C -0.631 -2.342 0.931
C -1.036 -2.449 -0.536
C -1.056 -1.104 -1.289
C 0.227 -0.413 -1.134
C 1.295 0.135 -0.999
C 2.542 0.817 -0.837
C 2.639 2.187 -1.099
C 3.854 2.837 -0.938
C 4.986 2.148 -0.518
C 4.907 0.775 -0.250
C 6.015 -0.078 0.195
N 7.247 0.156 0.459
O 7.609 1.495 0.289
C 3.678 0.127 -0.415
C -2.236 -0.182 -0.958
F -1.937 1.052 -1.577
C -3.550 -0.631 -1.590
C -4.653 0.126 -0.823
C -3.918 0.905 0.285
H -2.692 1.997 2.446
H -0.623 0.461 1.345
H -1.344 1.889 0.617
H -3.542 -0.826 2.150
H -3.532 -1.795 0.704
H -1.311 -1.348 2.720
H -2.177 -2.815 2.355
H 0.206 -1.646 0.995
H -0.239 -3.307 1.254
H -0.313 -3.080 -1.055
H -2.006 -2.939 -0.640
H -1.166 -1.327 -2.355
H 1.761 2.726 -1.426
H 3.924 3.896 -1.143
H 5.920 2.668 -0.400
H 5.772 -1.124 0.338
H 8.538 1.479 0.527
H 3.601 -0.933 -0.213
H -3.666 -1.711 -1.504
H -3.521 -0.388 -2.650
H -5.209 0.795 -1.474
H -5.370 -0.573 -0.393
H -4.504 0.972 1.201
H -3.697 1.917 -0.057

Rotational constants (GHz): 0.519, 0.101, 0.098

## OC[C@@]12CCCC[C@@]1(COc1ccccc1)CCCC2, C18H26O2

46
OC[C@@]12CCCC[C@@]1(COc1ccccc1)CCCC2 C18H26O2
O 2.694 0.164 3.403
C 2.562 -0.119 2.011
C 1.100 0.137 1.609
C 0.804 1.627 1.843
C 1.620 2.543 0.927
C 1.535 2.148 -0.550
C 1.777 0.655 -0.780
C 0.879 -0.224 0.105
C -0.583 0.045 -0.285
O -0.729 -0.247 -1.669
C -1.959 -0.061 -2.216
C -2.059 -0.328 -3.583
C -3.271 -0.171 -4.233
C -4.401 0.252 -3.533
C -4.295 0.516 -2.177
C -3.080 0.364 -1.507
C 1.162 -1.716 -0.131
C 0.334 -2.623 0.781
C 0.440 -2.236 2.258
C 0.203 -0.744 2.494
H 3.619 0.079 3.635
H 3.234 0.520 1.440
H 2.844 -1.154 1.817
H 1.020 1.862 2.885
H -0.263 1.812 1.701
H 2.664 2.531 1.244
H 1.281 3.573 1.051
H 2.259 2.726 -1.126
H 0.554 2.418 -0.945
H 1.592 0.407 -1.825
H 2.823 0.410 -0.585
H -0.860 1.085 -0.111
H -1.269 -0.582 0.285
H -1.175 -0.656 -4.111
H -3.337 -0.380 -5.292
H -5.346 0.372 -4.042
H -5.162 0.844 -1.620
H -3.026 0.574 -0.450
H 0.951 -1.950 -1.175
H 2.226 -1.910 0.018
H 0.649 -3.659 0.647
H -0.713 -2.588 0.472
H 1.427 -2.507 2.637
H -0.276 -2.816 2.842
H 0.394 -0.498 3.538
H -0.844 -0.498 2.304

Rotational constants (GHz): 0.685, 0.197, 0.181